## Conformers, computed (gas phase, atoms numbered as in the SMILES, hydrogens last, ±0.4 kJ/mol)

### COc1ccc([C@H]2O[C@@H]2OC(F)(F)F)cc1

conformer,shape,energy above the lowest (kJ/mol)
1,C1-O2-C3-C4 -179°; C5-C6-C7-O8 161°; O8-C9-O10-C11 95°; C9-O10-C11-F12 -55°,0.00
2,C1-O2-C3-C4 -179°; C5-C6-C7-O8 -20°; O8-C9-O10-C11 96°; C9-O10-C11-F12 -176°,0.06
3,C1-O2-C3-C4 -1°; C5-C6-C7-O8 -18°; O8-C9-O10-C11 -160°; C9-O10-C11-F12 -58°,3.53

### CCCC(=O)c1cccc(OC(C)=O)c1

conformer,shape,energy above the lowest (kJ/mol)
1,C1-C2-C3-C4 -179°; C2-C3-C4-O5 -1°; C3-C4-C6-C7 1°; C9-C10-O11-C12 -62°; C10-O11-C12-C13 179°,0.00
2,C1-C2-C3-C4 71°; C2-C3-C4-O5 8°; C3-C4-C6-C7 -5°; C9-C10-O11-C12 62°; C10-O11-C12-C13 179°,0.30
3,C1-C2-C3-C4 -73°; C2-C3-C4-O5 -5°; C3-C4-C6-C7 179°; C9-C10-O11-C12 -128°; C10-O11-C12-C13 179°,0.33
4,C1-C2-C3-C4 73°; C2-C3-C4-O5 6°; C3-C4-C6-C7 -1°; C9-C10-O11-C12 -61°; C10-O11-C12-C13 179°,0.35
5,C1-C2-C3-C4 -72°; C2-C3-C4-O5 -8°; C3-C4-C6-C7 2°; C9-C10-O11-C12 -64°; C10-O11-C12-C13 178°,0.43

### CO[C@H](C[C@@H]1CNC[C@H]2SNC[C@H]12)c1ccc2ccccc2c1

conformer,shape,energy above the lowest (kJ/mol)
1,C1-O2-C3-C4 -79°; O2-C3-C4-C5 174°; C3-C4-C5-C6 -104°; O2-C3-C14-C15 51°; C4 on C5 axial; S10 on C9 equatorial; C12 on C13 equatorial,0.00
2,C1-O2-C3-C4 -172°; O2-C3-C4-C5 177°; C3-C4-C5-C6 -60°; O2-C3-C14-C15 51°,9.00
3,C1-O2-C3-C4 -171°; O2-C3-C4-C5 64°; C3-C4-C5-C6 -155°; O2-C3-C14-C15 44°,11.28
4,C1-O2-C3-C4 -171°; O2-C3-C4-C5 180°; C3-C4-C5-C6 -60°; O2-C3-C14-C15 -132°,11.77
5,C1-O2-C3-C4 -165°; O2-C3-C4-C5 65°; C3-C4-C5-C6 -154°; O2-C3-C14-C15 -154°,12.62

### CCNc1ccccc1

conformer,shape,energy above the lowest (kJ/mol)
1,C1-C2-N3-C4 172°; C2-N3-C4-C5 19°,0.00
2,C1-C2-N3-C4 -65°; C2-N3-C4-C5 159°,2.15
3,C1-C2-N3-C4 -89°; C2-N3-C4-C5 17°,3.94